Conformers (calculated, gas phase, atoms numbered as in the SMILES, hydrogens last, ±0.1 kcal/mol)

CC(=O)C(C)=C=O:

| conformer | shape | ΔE (kcal/mol) |
| --- | --- | --- |
| 1 | C1-C2-C4-C5 180° | 0.00 |
| 2 | C1-C2-C4-C5 1° | 2.23 |

NN1CCC(CO)CC1:

| conformer | shape | ΔE (kcal/mol) |
| --- | --- | --- |
| 1 | H10-N1-N2-C3 164°; C4-C5-C6-O7 62°; C5-C6-O7-H19 -178°; N1 on N2 equatorial; C6 on C5 equatorial | 0.00 |
| 2 | H10-N1-N2-C3 41°; C4-C5-C6-O7 -59°; C5-C6-O7-H19 -66°; N1 on N2 equatorial; C6 on C5 equatorial | 0.06 |
| 3 | H10-N1-N2-C3 41°; C4-C5-C6-O7 61°; C5-C6-O7-H19 179°; N1 on N2 equatorial; C6 on C5 equatorial | 0.61 |
| 4 | H10-N1-N2-C3 -163°; C4-C5-C6-O7 59°; C5-C6-O7-H19 67°; N1 on N2 equatorial; C6 on C5 equatorial | 0.68 |
| 5 | H10-N1-N2-C3 -66°; C4-C5-C6-O7 -62°; C5-C6-O7-H19 179°; N1 on N2 equatorial; C6 on C5 equatorial | 2.23 |

CN(C(=O)NC(=O)C(F)(F)c1nnns1)c1nnoc1SC(N)=O:

| conformer | shape | ΔE (kcal/mol) |
| --- | --- | --- |
| 1 | C1-N2-C3-O4 -4°; N2-C3-N5-C6 174°; C3-N5-C6-O7 177°; N5-C6-C8-F9 -172°; C6-C8-C11-N12 -38°; hydrogen bond N23-H···N12 2.28 Å | 0.00 |
| 2 | C1-N2-C3-O4 -5°; N2-C3-N5-C6 169°; C3-N5-C6-O7 -173°; N5-C6-C8-F9 179°; C6-C8-C11-N12 -30° | 0.44 |
| 3 | C1-N2-C3-O4 -4°; N2-C3-N5-C6 165°; C3-N5-C6-O7 -15°; N5-C6-C8-F9 -97°; C6-C8-C11-N12 -49°; hydrogen bond N23-H···N12 2.13 Å | 2.50 |
| 4 | C1-N2-C3-O4 3°; N2-C3-N5-C6 143°; C3-N5-C6-O7 18°; N5-C6-C8-F9 -157°; C6-C8-C11-N12 -83°; hydrogen bond N5-H···N17 2.20 Å | 3.60 |
| 5 | C1-N2-C3-O4 1°; N2-C3-N5-C6 169°; C3-N5-C6-O7 -9°; N5-C6-C8-F9 22°; C6-C8-C11-N12 71°; hydrogen bond N5-H···N17 2.06 Å | 6.89 |

O=C(O)[C@H]1CCC[C@@H]2CCCC[C@]21NO:

| conformer | shape | ΔE (kcal/mol) |
| --- | --- | --- |
| 1 | O1-C2-O3-H16 0°; O1-C2-C4-C5 -54°; C12-C13-N14-O15 68°; C13-N14-O15-H34 -122°; C2 on C4 axial; C9 on C8 equatorial; C12 on C13 equatorial; N14 on C13 axial; C7 on C8 equatorial; N14 on C13 axial; C4 on C13 equatorial | 0.00 |
| 2 | O1-C2-O3-H16 0°; O1-C2-C4-C5 -61°; C12-C13-N14-O15 170°; C13-N14-O15-H34 127°; C2 on C4 axial; C9 on C8 equatorial; C12 on C13 equatorial; N14 on C13 axial; C7 on C8 equatorial; N14 on C13 axial; C4 on C13 equatorial | 3.96 |
| 3 | O1-C2-O3-H16 -1°; O1-C2-C4-C5 -46°; C12-C13-N14-O15 48°; C13-N14-O15-H34 129° | 4.99 |
| 4 | O1-C2-O3-H16 -1°; O1-C2-C4-C5 -28°; C12-C13-N14-O15 172°; C13-N14-O15-H34 127° | 6.26 |
| 5 | O1-C2-O3-H16 -172°; O1-C2-C4-C5 -15°; C12-C13-N14-O15 61°; C13-N14-O15-H34 138°; hydrogen bond O3-H···O15 1.84 Å | 6.36 |

O=C(O)[C@H]1CCC[C@@H]2CCCC[C@@]21NO:

| conformer | shape | ΔE (kcal/mol) |
| --- | --- | --- |
| 1 | O1-C2-O3-H16 -1°; O1-C2-C4-C5 -104°; C12-C13-N14-O15 -73°; C13-N14-O15-H34 127°; C2 on C4 axial; C9 on C8 equatorial; C12 on C13 axial; N14 on C13 equatorial; C7 on C8 axial; N14 on C13 axial; C4 on C13 equatorial; hydrogen bond N14-H···O1 2.17 Å | 0.00 |
| 2 | O1-C2-O3-H16 -3°; O1-C2-C4-C5 -27°; C12-C13-N14-O15 -47°; C13-N14-O15-H34 -110°; C2 on C4 equatorial; C9 on C8 axial; C12 on C13 equatorial; N14 on C13 axial; C7 on C8 equatorial; N14 on C13 equatorial; C4 on C13 axial | 0.64 |
| 3 | O1-C2-O3-H16 176°; O1-C2-C4-C5 89°; C12-C13-N14-O15 63°; C13-N14-O15-H34 -120°; C2 on C4 equatorial; C9 on C8 axial; C12 on C13 equatorial; N14 on C13 axial; C7 on C8 equatorial; N14 on C13 equatorial; C4 on C13 axial | 1.03 |
| 4 | O1-C2-O3-H16 1°; O1-C2-C4-C5 153°; C12-C13-N14-O15 -50°; C13-N14-O15-H34 -116°; C2 on C4 equatorial; C9 on C8 axial; C12 on C13 equatorial; N14 on C13 axial; C7 on C8 equatorial; N14 on C13 equatorial; C4 on C13 axial | 1.71 |
| 5 | O1-C2-O3-H16 -2°; O1-C2-C4-C5 -27°; C12-C13-N14-O15 73°; C13-N14-O15-H34 -124°; C2 on C4 equatorial; C9 on C8 axial; C12 on C13 equatorial; N14 on C13 axial; C7 on C8 equatorial; N14 on C13 equatorial; C4 on C13 axial | 2.57 |

CC(C)c1cccc(CCS)c1:

| conformer | shape | ΔE (kcal/mol) |
| --- | --- | --- |
| 1 | C1-C2-C4-C5 117°; C7-C8-C9-C10 -76°; C8-C9-C10-S11 -66°; C9-C10-S11-H27 60° | 0.00 |
| 2 | C1-C2-C4-C5 -63°; C7-C8-C9-C10 -75°; C8-C9-C10-S11 -66°; C9-C10-S11-H27 61° | 0.19 |
| 3 | C1-C2-C4-C5 60°; C7-C8-C9-C10 -105°; C8-C9-C10-S11 66°; C9-C10-S11-H27 -59° | 0.23 |
| 4 | C1-C2-C4-C5 -112°; C7-C8-C9-C10 105°; C8-C9-C10-S11 -66°; C9-C10-S11-H27 60° | 0.25 |
| 5 | C1-C2-C4-C5 117°; C7-C8-C9-C10 -91°; C8-C9-C10-S11 -179°; C9-C10-S11-H27 -63° | 0.82 |